Calculated enthalpies of isomers of C14H15NO (gas phase, 298.15 K, machine-learned potential, ±1.1 kJ/mol)

isomer	ΔH relative to the lowest isomer listed (kJ/mol)
C=C(CC#N)CO/C=C\c1ccc(C)cc1	0.0
C=C(CC#N)CO/C=C/c1ccc(C)cc1	2.5